**Tautomeric equilibria, calculated (isolated molecules, 298.15 K, from a machine-learned potential, ±0.02 eV)**

{"tautomer_a": "C=CC(C(=O)O)S(C)=O", "tautomer_b": "C=CC(=C(O)O)S(C)=O", "delta_h_a_to_b_ev": 0.488, "delta_g_a_to_b_ev": 0.500, "b_at_equilibrium": "<1"}
{"tautomer_a": "O=C(NCO)C(CBr)[N+](=O)[O-]", "tautomer_b": "O=C(NCO)C(CBr)=[N+]([O-])O", "delta_h_a_to_b_ev": 0.265, "delta_g_a_to_b_ev": 0.279, "b_at_equilibrium": "<1"}
{"tautomer_a": "O=C(NCO)C(CBr)[N+](=O)[O-]", "tautomer_b": "O=[N+]([O-])C(CBr)=C(O)NCO", "delta_h_a_to_b_ev": 0.529, "delta_g_a_to_b_ev": 0.567, "b_at_equilibrium": "<1"}
{"tautomer_a": "O=C(NCO)C(CBr)[N+](=O)[O-]", "tautomer_b": "[O-][N+](O)=C(CBr)C(O)=NCO", "delta_h_a_to_b_ev": 0.863, "delta_g_a_to_b_ev": 0.867, "b_at_equilibrium": "<1"}
{"tautomer_a": "O=C(NCO)C(CBr)[N+](=O)[O-]", "tautomer_b": "O=[N+]([O-])C(CBr)C(O)=NCO", "delta_h_a_to_b_ev": 0.597, "delta_g_a_to_b_ev": 0.595, "b_at_equilibrium": "<1"}
{"tautomer_a": "C=CC1CC(C)OC1=O", "tautomer_b": "C=CC1=C(O)OC(C)C1", "delta_h_a_to_b_ev": 0.761, "delta_g_a_to_b_ev": 0.740, "b_at_equilibrium": "<1"}